Computed torsional profiles (gas phase, the rest relaxed at each angle, atoms numbered as in the SMILES, hydrogens last, machine-learned potential, ±0.1 kcal/mol):

**CC(=N)c1ccc([N+](=O)[O-])cc1**

C6-C7-N8-O9 angle (degrees),torsional energy (kcal/mol)
-150,0.9
-120,3.5
-90,5.4
-60,3.5
-30,0.9
0,0.0
30,0.9
60,3.5
90,5.4
120,3.5
150,0.9
180,0.0

**O=[N+]([O-])c1ccc([C@@H]2C=COC2)cc1**

O1-N2-C4-C5 angle (degrees),torsional energy (kcal/mol)
-150,1.0
-120,3.7
-90,5.6
-60,3.7
-30,1.0
0,0.0
30,0.9
60,3.7
90,5.6
120,3.7
150,0.9
180,0.0

**C/C=C/c1ccccc1**

C2-C3-C4-C5 angle (degrees),torsional energy (kcal/mol)
-150,0.2
-120,1.9
-90,3.4
-60,1.9
-30,0.2
0,0.0
30,0.2
60,1.9
90,3.4
120,1.9
150,0.2
180,0.0

**CC[C@@H]1CCN=N1**

C1-C2-C3-C4 angle (degrees),torsional energy (kcal/mol)
-150,1.4
-120,2.9
-90,1.1
-60,0.0
-30,2.8
0,4.4
30,2.1
60,0.4
90,2.4
120,4.5
150,2.3
180,0.0

**C=C/C=N/c1ccc(C#N)cc1**

C1-C2-C3-N4 angle (degrees),torsional energy (kcal/mol)
-150,0.6
-120,4.8
-90,7.5
-60,5.2
-30,3.2
0,2.7
30,3.2
60,5.2
90,7.5
120,4.8
150,0.6
180,0.0